Conformers (computed, isolated molecules, atoms numbered as in the SMILES, hydrogens last, from a machine-learned potential, ±0.1 kcal/mol)

CCC[C@H](O)CC(=O)N=[N+]=[N-]:

| conformer | shape | relative energy (kcal/mol) |
| --- | --- | --- |
| 1 | C1-C2-C3-C4 174°; C2-C3-C4-O5 -174°; C3-C4-O5-H20 175°; C3-C4-C6-C7 180°; C4-C6-C7-O8 -8°; hydrogen bond O5-H···O8 2.10 Å | 0.00 |
| 2 | C1-C2-C3-C4 180°; C2-C3-C4-O5 -60°; C3-C4-O5-H20 -176°; C3-C4-C6-C7 -165°; C4-C6-C7-O8 128°; hydrogen bond O5-H···N9 2.10 Å | 1.57 |
| 3 | C1-C2-C3-C4 173°; C2-C3-C4-O5 -174°; C3-C4-O5-H20 -72°; C3-C4-C6-C7 49°; C4-C6-C7-O8 -119°; hydrogen bond O5-H···N9 2.16 Å | 1.88 |
| 4 | C1-C2-C3-C4 -179°; C2-C3-C4-O5 -66°; C3-C4-O5-H20 59°; C3-C4-C6-C7 -72°; C4-C6-C7-O8 -11° | 1.97 |
| 5 | C1-C2-C3-C4 -177°; C2-C3-C4-O5 -61°; C3-C4-O5-H20 75°; C3-C4-C6-C7 -172°; C4-C6-C7-O8 42° | 1.99 |

CS(=O)(=O)c1cccc2ccc(C=O)cc12:

| conformer | shape | relative energy (kcal/mol) |
| --- | --- | --- |
| 1 | C1-S2-C5-C6 -107°; C11-C12-C13-O14 2° | 0.00 |
| 2 | C1-S2-C5-C6 -110°; C11-C12-C13-O14 175° | 1.50 |
| 3 | C1-S2-C5-C6 0°; C11-C12-C13-O14 0° | 3.09 |
| 4 | C1-S2-C5-C6 0°; C11-C12-C13-O14 -180° | 5.41 |

C#C[C@H](CC(C)=O)C(=O)NCCl:

| conformer | shape | relative energy (kcal/mol) |
| --- | --- | --- |
| 1 | C2-C3-C4-C5 -65°; C3-C4-C5-C6 173°; C2-C3-C8-O9 171°; C3-C8-N10-C11 -176°; C8-N10-C11-Cl12 98° | 0.00 |
| 2 | C2-C3-C4-C5 -66°; C3-C4-C5-C6 176°; C2-C3-C8-O9 174°; C3-C8-N10-C11 176°; C8-N10-C11-Cl12 -87° | 0.19 |
| 3 | C2-C3-C4-C5 162°; C3-C4-C5-C6 167°; C2-C3-C8-O9 33°; C3-C8-N10-C11 -163°; C8-N10-C11-Cl12 81°; hydrogen bond N10-H···O7 2.09 Å | 0.41 |
| 4 | C2-C3-C4-C5 158°; C3-C4-C5-C6 174°; C2-C3-C8-O9 27°; C3-C8-N10-C11 177°; C8-N10-C11-Cl12 -91°; hydrogen bond N10-H···O7 2.14 Å | 2.04 |

O/N=C(\Br)COc1ccccc1:

| conformer | shape | relative energy (kcal/mol) |
| --- | --- | --- |
| 1 | H13-O1-N2-C3 -179°; N2-C3-C5-O6 -130°; C3-C5-O6-C7 72°; C5-O6-C7-C8 -176° | 0.00 |
| 2 | H13-O1-N2-C3 180°; N2-C3-C5-O6 118°; C3-C5-O6-C7 178°; C5-O6-C7-C8 3° | 0.62 |
| 3 | H13-O1-N2-C3 0°; N2-C3-C5-O6 129°; C3-C5-O6-C7 -71°; C5-O6-C7-C8 176° | 0.83 |